Computed enthalpies of homolysis of CC(=O)OCOS(=O)(=O)O (isolated molecules, 298.15 K, ±2 kJ/mol)

bond  radicals formed                enthalpy of homolysis (kJ/mol)
O-H   CC(=O)OCOS([O])(=O)=O + [H]    474
C-H   CC(=O)O[CH]OS(=O)(=O)O + [H]   429
C-H   [CH2]C(=O)OCOS(=O)(=O)O + [H]  419
C-O   C[C]=O + [O]COS(=O)(=O)O       415
C-C   [CH3] + O=[C]OCOS(=O)(=O)O     414
O-S   CC(=O)OCO[S](=O)=O + [OH]      400
C-O   CC([O])=O + [CH2]OS(=O)(=O)O   398
C-O   [CH2]OC(C)=O + [O]S(=O)(=O)O   393
O-S   CC(=O)OC[O] + O=[S](=O)O       352